Acidities (calculated, gas phase, 298.15 K, ±0.02 eV)

**C=CC1CCC(=O)C(OC(C)=O)C1**

ion formed,atom,deprotonation enthalpy (eV)
C=CC1C[CH-]C(=O)C(OC(C)=O)C1,C,15.612
C=CC1CCC(=O)[C-](OC(C)=O)C1,C,15.666
C=CC1CCC(=O)C(OC([CH2-])=O)C1,C,15.742

**C=CCC=COC(C=C)CC(C)=O**

ion formed,atom,deprotonation enthalpy (eV)
C=CCC=COC(C=C)[CH-]C(C)=O,C,15.374
C=CCC=COC(C=C)CC([CH2-])=O,C,15.632

**Nc1cnc(-c2ccccc2)cn1**

ion formed,atom,deprotonation enthalpy (eV)
[NH-]c1cnc(-c2ccccc2)cn1,N,15.144